# Conformers, computed (gas phase, atoms numbered as in the SMILES, hydrogens last, from a machine-learned potential, ±0.004 eV)

## NC(=O)C1=C[C@H]1c1ccc(N)cc1

conformer,shape,relative energy (eV)
1,H14-N1-C2-O3 -171°; N1-C2-C4-C5 -161°; C5-C6-C7-C8 -150°; C9-C10-N11-H20 -27°,0.000
2,H14-N1-C2-O3 -170°; N1-C2-C4-C5 9°; C5-C6-C7-C8 -137°; C9-C10-N11-H20 157°,0.089

## C=C/C=C(/C(=O)C(C)C)c1ccc(C)cc1

conformer,shape,relative energy (eV)
1,C1-C2-C3-C4 178°; C3-C4-C5-O6 -19°; C4-C5-C7-C8 167°; C3-C4-C10-C11 119°,0.000
2,C1-C2-C3-C4 -177°; C3-C4-C5-O6 -178°; C4-C5-C7-C8 79°; C3-C4-C10-C11 56°,0.033
3,C1-C2-C3-C4 177°; C3-C4-C5-O6 -177°; C4-C5-C7-C8 -159°; C3-C4-C10-C11 124°,0.035
4,C1-C2-C3-C4 -178°; C3-C4-C5-O6 38°; C4-C5-C7-C8 -83°; C3-C4-C10-C11 62°,0.144